Reaction enthalpies from bond strengths (computed, isolated molecules, 298.15 K, bond dissociation enthalpies in kJ/mol, from a machine-learned potential, ±2 kJ/mol):

CC(C)CC(=O)CC(C)C + CCl -> C + CC(C)CC(=O)CC(C)CCl
Broken: H-C in CC(C)CC(=O)CC(C)C 425.5, C-Cl in CCl 349.7
Formed: H-C in C 438.0, C-Cl in CC(C)CC(=O)CC(C)CCl 360.9
ΔH = 775.2 - 798.9 = -23.7 kJ/mol

C=CC=CCCC#N + N -> N#CCCC=CN + C=C
Broken: C-C in C=CC=CCCC#N 484.5, N-H in N 448.6
Formed: C-N in N#CCCC=CN 430.1, C-H in C=C 462.1
ΔH = 933.1 - 892.2 = 40.9 kJ/mol

CC(C)c1nc2ccc(C(C)(C)C)cc2[nH]1 + C -> CC(C)(C)c1ccc2nc(C(C)(C)C)[nH]c2c1 + [H][H]
Broken: C-H in CC(C)c1nc2ccc(C(C)(C)C)cc2[nH]1 355.0, C-H in C 438.0
Formed: C-C in CC(C)(C)c1ccc2nc(C(C)(C)C)[nH]c2c1 314.8, H-H in [H][H] 435.4
ΔH = 793.0 - 750.2 = 42.8 kJ/mol